# Computed conformers (isolated molecules, atoms numbered as in the SMILES, hydrogens last, ±0.4 kJ/mol)

## CCC#CC1(Cl)CCCCCC1

| conformer | shape | relative energy (kJ/mol) |
| --- | --- | --- |
| 1 | differs in other angles | 0.0 |
| 2 | differs in other angles | 0.8 |
| 3 | differs in other angles | 3.6 |
| 4 | differs in other angles | 3.7 |
| 5 | differs in other angles | 11.0 |

## CC(C)[C@]1(C)CCCSCC1

| conformer | shape | relative energy (kJ/mol) |
| --- | --- | --- |
| 1 | C1-C2-C4-C5 61° | 0.0 |
| 2 | C1-C2-C4-C5 74° | 0.2 |
| 3 | C1-C2-C4-C5 56° | 3.9 |
| 4 | C1-C2-C4-C5 79° | 14.8 |
| 5 | C1-C2-C4-C5 153° | 18.3 |

## Br[C@@H]1CC[C@H](c2ccccc2)CC1

| conformer | shape | relative energy (kJ/mol) |
| --- | --- | --- |
| 1 | C4-C5-C6-C7 118°; Br1 on C2 axial; C6 on C5 equatorial | 0.0 |
| 2 | C4-C5-C6-C7 -58° | 27.9 |
| 3 | C4-C5-C6-C7 115° | 29.4 |

## Br[C@@H]1CC[C@@H](c2ccccc2)CC1

| conformer | shape | relative energy (kJ/mol) |
| --- | --- | --- |
| 1 | C4-C5-C6-C7 -118°; Br1 on C2 equatorial; C6 on C5 equatorial | 0.0 |
| 2 | C4-C5-C6-C7 -123° | 27.9 |
| 3 | C4-C5-C6-C7 -110° | 29.5 |